# Conformers, calculated (gas phase, atoms numbered as in the SMILES, hydrogens last, from a machine-learned potential, ±0.1 kcal/mol)

## CC(C)[C@@H]1N[C@H](C(=O)c2n[nH]c3c2CCCC3)C[C@@H]2NCCC[C@@H]21

conformer  shape                                                                                                                                                                                                             relative energy (kcal/mol)
1          C1-C2-C4-N5 177°; N5-C6-C7-O8 -120°; C6-C7-C9-N10 2°; C2 on C4 equatorial; C7 on C6 equatorial; N20 on C19 equatorial; C23 on C24 axial; C18 on C19 axial; C4 on C24 equatorial; hydrogen bond N5-H···N10 2.20 Å  0.00
2          C1-C2-C4-N5 177°; N5-C6-C7-O8 -2°; C6-C7-C9-N10 -13°; C2 on C4 equatorial; C7 on C6 equatorial; N20 on C19 equatorial; C23 on C24 axial; C18 on C19 axial; C4 on C24 equatorial                                   0.62
3          C1-C2-C4-N5 -89°; N5-C6-C7-O8 -3°; C6-C7-C9-N10 -9°; C2 on C4 equatorial; C7 on C6 equatorial; N20 on C19 equatorial; C23 on C24 axial; C18 on C19 axial; C4 on C24 equatorial                                    2.64
4          C1-C2-C4-N5 175°; N5-C6-C7-O8 120°; C6-C7-C9-N10 -9°; C2 on C4 equatorial; C7 on C6 equatorial; N20 on C19 equatorial; C23 on C24 axial; C18 on C19 axial; C4 on C24 equatorial                                   3.41
5          C1-C2-C4-N5 176°; N5-C6-C7-O8 4°; C6-C7-C9-N10 150°; C2 on C4 equatorial; C7 on C6 equatorial; N20 on C19 equatorial; C23 on C24 axial; C18 on C19 axial; C4 on C24 equatorial                                    4.89

## NCc1cc(C(=O)N(CCO)[C@@H]2Cc3ncncc3N2)c[nH]1

conformer  shape                                                                                                                        relative energy (kcal/mol)
1          H23-N1-C2-C3 72°; N1-C2-C3-C4 -147°; C4-C5-C6-O7 141°; C5-C6-N8-C9 -31°; C6-N8-C9-C10 -78°; hydrogen bond N20-H···O7 2.30 Å  0.00
2          H23-N1-C2-C3 -66°; N1-C2-C3-C4 -20°; C4-C5-C6-O7 145°; C5-C6-N8-C9 -35°; C6-N8-C9-C10 -98°                                   2.95
3          H23-N1-C2-C3 73°; N1-C2-C3-C4 -148°; C4-C5-C6-O7 32°; C5-C6-N8-C9 -177°; C6-N8-C9-C10 69°; hydrogen bond O11-H···O7 1.87 Å   3.01
4          H23-N1-C2-C3 169°; N1-C2-C3-C4 152°; C4-C5-C6-O7 80°; C5-C6-N8-C9 -174°; C6-N8-C9-C10 -81°; hydrogen bond N1-H···N17 2.30 Å  3.49
5          H23-N1-C2-C3 169°; N1-C2-C3-C4 149°; C4-C5-C6-O7 32°; C5-C6-N8-C9 -174°; C6-N8-C9-C10 -78°                                   5.01

## Nc1ccc(CC=C=CS)cc1

conformer  shape                                                                    relative energy (kcal/mol)
1          H13-N1-C2-C3 156°; C4-C5-C6-C7 72°; C5-C6-C7-C8 -111°; C8-C9-S10-H21 2°  0.00
2          H13-N1-C2-C3 156°; C4-C5-C6-C7 102°; C5-C6-C7-C8 119°; C8-C9-S10-H21 0°  0.28

## C[Si](C)(C)c1cnc(C#CC[C@@H]2COCN2C(=O)O)cn1

conformer  shape                                                                                  relative energy (kcal/mol)
1          C1-Si2-C5-C6 121°; C10-C11-C12-C13 -68°; C15-N16-C17-O18 -7°; N16-C17-O19-H39 179°     0.00
2          C1-Si2-C5-C6 119°; C10-C11-C12-C13 -60°; C15-N16-C17-O18 163°; N16-C17-O19-H39 -179°   0.46
3          C1-Si2-C5-C6 178°; C10-C11-C12-C13 -69°; C15-N16-C17-O18 176°; N16-C17-O19-H39 -179°   0.71
4          C1-Si2-C5-C6 63°; C10-C11-C12-C13 59°; C15-N16-C17-O18 165°; N16-C17-O19-H39 -179°     0.82
5          C1-Si2-C5-C6 -178°; C10-C11-C12-C13 -60°; C15-N16-C17-O18 163°; N16-C17-O19-H39 -179°  0.95

## CC(=O)N[C@@H]1CCCC[C@@H](OC(F)(F)F)[C@@H]1C(=O)O

conformer  shape                                                                                                                                   relative energy (kcal/mol)
1          C1-C2-N4-C5 -176°; C2-N4-C5-C6 -156°; C9-C10-O11-C12 -100°; C10-O11-C12-F13 175°; C10-C16-C17-O18 -61°                                  0.00
2          C1-C2-N4-C5 172°; C2-N4-C5-C6 -99°; C9-C10-O11-C12 -105°; C10-O11-C12-F13 177°; C10-C16-C17-O18 -84°                                    0.45
3          C1-C2-N4-C5 174°; C2-N4-C5-C6 -77°; C9-C10-O11-C12 -125°; C10-O11-C12-F13 -179°; C10-C16-C17-O18 179°; hydrogen bond N4-H···O18 2.13 Å  0.70
4          C1-C2-N4-C5 -173°; C2-N4-C5-C6 -75°; C9-C10-O11-C12 -96°; C10-O11-C12-F13 -62°; C10-C16-C17-O18 -51°; hydrogen bond N4-H···O18 2.12 Å   1.53

## CC(=O)N[C@@H]1CCCC[C@H](OC(F)(F)F)[C@@H]1C(=O)O

conformer  shape                                                                                                                                 relative energy (kcal/mol)
1          C1-C2-N4-C5 174°; C2-N4-C5-C6 -96°; C9-C10-O11-C12 76°; C10-O11-C12-F13 47°; C10-C16-C17-O18 -11°; hydrogen bond N4-H···O11 2.29 Å    0.00
2          C1-C2-N4-C5 177°; C2-N4-C5-C6 -98°; C9-C10-O11-C12 75°; C10-O11-C12-F13 168°; C10-C16-C17-O18 -11°; hydrogen bond N4-H···O11 2.29 Å   0.00
3          C1-C2-N4-C5 172°; C2-N4-C5-C6 -90°; C9-C10-O11-C12 131°; C10-O11-C12-F13 57°; C10-C16-C17-O18 -149°; hydrogen bond N4-H···O18 2.20 Å  0.52
4          C1-C2-N4-C5 -172°; C2-N4-C5-C6 -157°; C9-C10-O11-C12 125°; C10-O11-C12-F13 -61°; C10-C16-C17-O18 -12°                                 1.00
5          C1-C2-N4-C5 179°; C2-N4-C5-C6 -76°; C9-C10-O11-C12 114°; C10-O11-C12-F13 61°; C10-C16-C17-O18 158°; hydrogen bond N4-H···O18 2.15 Å   1.88